Computed electron affinities of radicals (gas phase, 298.15 K, machine-learned potential, ±0.5 kcal/mol)

radical: anion; electron affinity (kcal/mol)
- CN(CO)C(=O)[CH]C1CC1: CN(CO)C(=O)[CH-]C1CC1; 39.5
- [S]CCCCCc1ccccc1: [S-]CCCCCc1ccccc1; 49.3
- CN(C[O])C(=O)CC1CC1: CN(C[O-])C(=O)CC1CC1; 62.9